Relaxed molecules, computed positions (Å). Atoms in the order of the SMILES, hydrogens last

CC/C=C\C(=O)CC(F)F

20
CC/C=C\C(=O)CC(F)F
C 0.543 2.797 1.035
C -0.744 1.981 0.895
C -0.624 0.669 1.601
C -0.227 -0.503 1.080
C 0.156 -0.716 -0.330
O 0.434 0.185 -1.098
C 0.232 -2.166 -0.774
C 0.234 -2.301 -2.271
F 0.506 -3.592 -2.609
F -1.004 -2.019 -2.755
H 0.431 3.769 0.557
H 1.368 2.272 0.558
H 0.794 2.960 2.082
H -1.575 2.535 1.332
H -0.952 1.825 -0.160
H -0.871 0.671 2.658
H -0.206 -1.379 1.716
H -0.596 -2.744 -0.365
H 1.157 -2.593 -0.379
H 0.947 -1.653 -2.771

Double bonds: C3=C4, C5=O6

C3=C4 Z: C2 and C5 on the same side

C(=C/C1CCC1)/OCc1ccncc1

29
C(=C/C1CCC1)/OCc1ccncc1
C -1.663 0.138 0.297
C -1.062 0.736 1.324
C 0.018 1.749 1.212
C -0.121 3.090 1.976
C 1.395 3.039 2.258
C 1.334 1.518 2.001
O -1.381 0.466 -1.002
C -1.581 -0.595 -1.914
C -0.511 -1.652 -1.833
C 0.707 -1.413 -1.207
C 1.660 -2.425 -1.187
N 1.484 -3.628 -1.738
C 0.311 -3.845 -2.339
C -0.707 -2.903 -2.408
H -2.430 -0.618 0.426
H -1.390 0.449 2.316
H 0.243 1.947 0.164
H -0.695 2.948 2.892
H -0.525 3.942 1.431
H 1.746 3.379 3.228
H 1.958 3.548 1.477
H 2.162 1.042 1.478
H 1.132 0.972 2.923
H -2.564 -1.050 -1.755
H -1.577 -0.139 -2.904
H 0.907 -0.462 -0.735
H 2.613 -2.261 -0.700
H 0.177 -4.825 -2.780
H -1.638 -3.150 -2.901

Double bond: C1=C2
Aromatic bonds: C9:C10, C9:C14, C10:C11, C11:N12, N12:C13, C13:C14

C1=C2 Z: O7 and C3 on the same side

C=C(/C=C\c1ccc(OC)cc1)SC

28
C=C(/C=C\c1ccc(OC)cc1)SC
C -0.834 -2.043 2.352
C -1.919 -1.453 1.838
C -2.282 -1.535 0.413
C -1.560 -1.122 -0.640
C -0.278 -0.406 -0.680
C 0.517 -0.528 -1.817
C 1.738 0.135 -1.942
C 2.169 0.963 -0.912
O 3.331 1.664 -0.921
C 4.146 1.535 -2.070
C 1.373 1.120 0.227
C 0.174 0.447 0.340
S -3.089 -0.692 2.923
C -3.520 0.793 1.994
H -0.601 -1.967 3.405
H -0.174 -2.616 1.715
H -3.248 -1.988 0.214
H -1.974 -1.343 -1.619
H 0.183 -1.162 -2.628
H 2.323 0.001 -2.838
H 5.014 2.161 -1.893
H 3.624 1.879 -2.963
H 4.466 0.501 -2.211
H 1.717 1.782 1.010
H -0.423 0.585 1.229
H -3.894 0.540 1.005
H -2.670 1.466 1.908
H -4.308 1.284 2.559

Double bonds: C1=C2, C3=C4
Aromatic bonds: C5:C6, C5:C12, C6:C7, C7:C8, C8:C11, C11:C12

C3=C4 Z: C2 and C5 on the same side